Conformers of OCCC1(/N=C/c2cnn[nH]2)CCC1, computed (gas phase, atoms numbered as in the SMILES, hydrogens last, ±0.004 eV):

{"conformer": "1", "shape": "H15-O1-C2-C3 175°; O1-C2-C3-C4 171°; C2-C3-C4-N5 53°; C3-C4-N5-C6 103°; N5-C6-C7-C8 179°", "relative_energy_ev": 0.000}
{"conformer": "2", "shape": "H15-O1-C2-C3 65°; O1-C2-C3-C4 172°; C2-C3-C4-N5 63°; C3-C4-N5-C6 -112°; N5-C6-C7-C8 -179°", "relative_energy_ev": 0.003}
{"conformer": "3", "shape": "H15-O1-C2-C3 -176°; O1-C2-C3-C4 -56°; C2-C3-C4-N5 -58°; C3-C4-N5-C6 111°; N5-C6-C7-C8 179°", "relative_energy_ev": 0.021}
{"conformer": "4", "shape": "H15-O1-C2-C3 -65°; O1-C2-C3-C4 178°; C2-C3-C4-N5 54°; C3-C4-N5-C6 104°; N5-C6-C7-C8 -180°", "relative_energy_ev": 0.021}
{"conformer": "5", "shape": "H15-O1-C2-C3 50°; O1-C2-C3-C4 60°; C2-C3-C4-N5 -75°; C3-C4-N5-C6 111°; N5-C6-C7-C8 178°", "relative_energy_ev": 0.022}